## Geometry, calculated (gas phase, Å, at the energy minimum)

### C=C(C)c1ccc(CN)cc1, C10H13N

Rotational constants (GHz): 3.050, 0.558, 0.501

24
C10H13N
H -1.469 1.697 3.792
C 0.953 -2.057 -2.444
C 0.416 0.231 -1.522
H 0.895 3.073 1.590
C 0.126 -0.773 1.039
H -0.721 3.420 0.999
H 0.679 -2.660 0.198
C 0.060 1.078 -0.478
C 0.628 -1.127 -1.304
H -0.876 -2.044 -3.347
C -0.165 2.943 1.806
N -0.206 -2.735 -3.032
H 0.537 0.635 -2.519
H -0.680 -3.274 -2.317
H -0.402 3.467 2.729
H -1.498 -0.002 3.071
C -1.192 1.031 2.987
C 0.486 -1.613 -0.003
C -0.112 0.589 0.819
H -0.093 2.128 -0.683
H 1.450 -1.501 -3.239
C -0.518 1.487 1.925
H 0.053 -1.170 2.042
H 1.649 -2.825 -2.107

### C=C(C)c1ccc(Cc2ccccc2)cc1, C16H16

Rotational constants (GHz): 1.391, 0.233, 0.222

32
C16H16
H 1.889 -0.015 2.060
C -1.352 -1.151 0.326
H -0.699 -3.918 3.093
H -1.602 0.899 -0.229
C -0.184 3.647 -0.953
C 0.976 -0.328 1.569
H 2.297 2.112 -3.473
H -0.902 -5.371 2.099
C -0.977 0.181 0.289
H 0.629 -4.501 2.102
C 1.547 2.068 -1.467
H 2.194 1.255 -1.162
H 1.234 -2.373 2.129
H -0.118 2.663 1.443
H -0.882 4.078 -0.246
C 0.654 2.615 -0.542
C 0.756 3.579 -3.170
H -1.962 -5.123 0.045
H -0.796 4.929 -2.562
C 0.594 2.071 0.864
H -2.000 -3.507 -0.846
C -1.681 -4.080 0.012
C -0.455 -4.380 2.136
C 0.601 -1.668 1.609
C 1.601 2.546 -2.769
H -2.280 -1.455 -0.138
C -0.561 -2.109 0.975
C 0.197 0.615 0.909
C -0.943 -3.540 0.990
C -0.136 4.128 -2.259
H 0.795 3.948 -4.185
H 1.566 2.187 1.346

### C=CCc1ccc(-c2ccncc2)cc1, C14H13N

Rotational constants (GHz): 2.015, 0.266, 0.252

28
C14H13N
C -0.798 3.216 -2.982
H 1.408 3.171 0.095
C 0.603 -1.676 1.077
H -2.667 -3.810 1.923
H -1.419 3.271 -3.867
C 0.530 -1.694 -0.315
H 1.397 -3.641 1.327
H 0.290 1.674 1.537
C 0.373 -0.519 -1.037
C 0.370 0.733 1.010
C 0.759 3.146 -0.769
H -0.508 -4.588 2.657
H 0.339 -0.554 -2.117
C -0.581 -3.660 2.101
C 0.291 0.713 -0.384
H 1.063 5.216 -1.245
C 0.518 -0.447 1.728
C 0.728 -2.955 1.854
C -0.673 2.017 -2.294
H -1.901 -2.319 1.144
C 0.570 4.295 -1.527
C -1.779 -3.238 1.700
H 1.203 -2.754 2.818
N -0.193 4.351 -2.621
H -1.211 1.142 -2.631
C 0.126 1.964 -1.151
H 0.599 -2.639 -0.838
H 0.562 -0.415 2.809